**Enthalpies of isomers (calculated, isolated molecules, 298.15 K)**

C5H7FO3S (±1.9 kJ/mol):

isomer: relative enthalpy (kJ/mol)
O=C(O)CCOC(=S)CF: 0
C[S@@](=O)C(=O)CCC(=O)F: 33
C[S@@](=O)[C@@H]1C(=O)OC[C@H]1F: 52
C[S@@](=O)COC(=O)/C=C/F: 128

C14H26N4O2S (±4 kJ/mol):

O=C(N[C@@H]1CCCCOC1)N[C@@H]1CSC[C@H]2NCNC[C@H]21: 0
CCO[C@@]1(NC(=O)[C@@H]2N[C@H]2CN)C[C@@H](N)S[C@@H]2CCC[C@H]21: 59
CC(C)(C)N(C(=O)N1CC[C@@H](/C=N/O)C1)[C@@H]1CNCSC1: 153
NCN(C(=O)[C@@H]1CCCCSCC1)[C@@]1(/C=N/O)CCNC1: 187
C#CC[C@@H](CN[C@@H]1CC[C@@H]2N(C)CC[C@@]21N)CS(N)(=O)=O: 193
NN[C@@H]1CCC[C@@H](S(=O)(=O)N[C@@H]2[C@@H]3CCC[C@H]3[C@H]3N[C@H]32)C1: 198
NC[C@@H]1CN[C@@H]2CO[C@H](S[C@@]3(/C=N/O)CCNC3)C[C@H]2C1: 222

C10H16N2O (±2 kJ/mol):

CN(C)[C@@H](N)COc1ccccc1: 0
C#CCCNC(=O)[C@@H](N)C1CCC1: 106

C9H9N5OS (±3 kJ/mol):

Cc1ccnc(NC(=O)Nc2csnn2)c1: 0
O=C(NCNc1ccccc1)c1nnsn1: 80
COc1cccc(/C=N/c2nnsn2)c1N: 144
NNc1ccc(/C=N/O)c2ncnc(S)c12: 250

C12H14O (±2 kJ/mol):

CC(=O)/C=C/CCc1ccccc1: 0
C/C=C/C=C/c1ccc(OC)cc1: 75
CO/C=C/C=C/Cc1ccccc1: 95

C13H20F6N2O (±1.3 kJ/mol):

CC/C=C/[C@@H]1C[C@H](C(F)(F)F)C[C@@H](N(N)C(F)(F)F)[C@@H]1OC: 0
CC/C=C/[C@@H]1C[C@@H](C(F)(F)F)C[C@@H](N(N)C(F)(F)F)[C@H]1OC: 1
CC/C=C/[C@@H]1C[C@@H](C(F)(F)F)C[C@H](N(N)C(F)(F)F)[C@@H]1OC: 4
CC/C=C/[C@@H]1C[C@@H](C(F)(F)F)C[C@@H](N(N)C(F)(F)F)[C@@H]1OC: 6

C10H8BF3O3 (±3 kJ/mol):

O=C=C(Cc1ccc(C(F)(F)F)cc1)B(O)O: 0
O=C=C(CB(O)O)c1ccc(C(F)(F)F)cc1: 27

C6H9BO5 (±0.9 kJ/mol):

CC(=O)[C@@H](O)/C=C/C(=O)B(O)O: 0
CC(=O)[C@@H](O)/C=C\C(=O)B(O)O: 1